**Reaction enthalpies from bond strengths (computed, isolated molecules, 298.15 K, bond dissociation enthalpies in kJ/mol, ±2 kJ/mol)**

CN(C)c1cscc1O + hydrogen chloride (Cl) -> CN(C)c1cscc1Cl + water (O)
Broken: C-O in CN(C)c1cscc1O 466, Cl-H in hydrogen chloride (Cl) 431
Formed: C-Cl in CN(C)c1cscc1Cl 403, O-H in water (O) 496
ΔH = 897 - 899 = -2 kJ/mol

CC(C)(C)c1cc2c(B(O)OC(N)=O)nccc2cn1 + chlorine (ClCl) -> hydrogen chloride (Cl) + CC(C)(C)c1cc2c(B(O)OC(N)=O)nc(Cl)cc2cn1
Broken: H-C in CC(C)(C)c1cc2c(B(O)OC(N)=O)nccc2cn1 452, Cl-Cl in chlorine (ClCl) 242
Formed: H-Cl in hydrogen chloride (Cl) 431, C-Cl in CC(C)(C)c1cc2c(B(O)OC(N)=O)nc(Cl)cc2cn1 390
ΔH = 694 - 821 = -127 kJ/mol

CC(C)(CC(=O)O)c1ccccc1 + hydrogen chloride (Cl) -> chloromethane (CCl) + CC(CC(=O)O)c1ccccc1
Broken: C-C in CC(C)(CC(=O)O)c1ccccc1 317, Cl-H in hydrogen chloride (Cl) 431
Formed: C-Cl in chloromethane (CCl) 350, C-H in CC(CC(=O)O)c1ccccc1 368
ΔH = 748 - 718 = 30 kJ/mol

Clc1ccc(C2=CC2)cc1 + water (O) -> OC1=C(c2ccc(Cl)cc2)C1 + hydrogen ([H][H])
Broken: C-H in Clc1ccc(C2=CC2)cc1 459, O-H in water (O) 496
Formed: C-O in OC1=C(c2ccc(Cl)cc2)C1 445, H-H in hydrogen ([H][H]) 435
ΔH = 955 - 880 = 75 kJ/mol